Geometry of Nc1ccc(S(=O)(=O)[C@H]2CC[C@@H](C=O)CCCS2)c(S)c1, C14H19NO3S3, calculated (isolated molecules, Å, at the energy minimum)

Rotational constants (GHz): 0.470, 0.138, 0.130

40
C14H19NO3S3
N -1.72 -1.36 5.74
C -1.62 -0.76 4.50
C -0.72 0.30 4.29
C -0.68 0.93 3.06
C -1.52 0.54 2.02
S -1.32 1.37 0.49
O -0.39 2.45 0.68
O -2.62 1.67 -0.07
C -0.54 0.15 -0.60
C -0.47 0.78 -1.99
C -0.08 -0.17 -3.12
C 1.37 -0.70 -3.10
C 1.56 -1.50 -4.37
O 2.48 -1.38 -5.14
C 2.43 0.38 -2.91
C 3.09 0.40 -1.53
C 2.22 0.79 -0.34
S 0.98 -0.45 0.14
C -2.44 -0.51 2.22
S -3.54 -1.17 1.01
C -2.47 -1.14 3.46
H -0.92 -1.27 6.33
H -2.12 -2.28 5.75
H -0.07 0.62 5.09
H 0.02 1.73 2.88
H -1.23 -0.70 -0.59
H 0.20 1.64 -1.96
H -1.46 1.18 -2.21
H -0.77 -1.01 -3.14
H -0.23 0.38 -4.05
H 1.44 -1.44 -2.29
H 0.77 -2.24 -4.56
H 2.02 1.36 -3.14
H 3.21 0.21 -3.65
H 3.53 -0.58 -1.33
H 3.92 1.11 -1.56
H 2.84 0.90 0.54
H 1.71 1.74 -0.48
H -3.67 -0.04 0.29
H -3.20 -1.92 3.63